Conformers, computed (isolated molecules, atoms numbered as in the SMILES, hydrogens last, from a machine-learned potential, ±0.004 eV)

CCO[C@@H]1C[C@](F)(C=O)N1:

conformer,shape,relative energy (eV)
1,C1-C2-O3-C4 178°; C2-O3-C4-C5 172°; C5-C6-C8-O9 -105°,0.000
2,C1-C2-O3-C4 163°; C2-O3-C4-C5 46°; C5-C6-C8-O9 -6°,0.024
3,C1-C2-O3-C4 178°; C2-O3-C4-C5 172°; C5-C6-C8-O9 4°,0.025
4,C1-C2-O3-C4 177°; C2-O3-C4-C5 174°; C5-C6-C8-O9 122°,0.055
5,C1-C2-O3-C4 80°; C2-O3-C4-C5 172°; C5-C6-C8-O9 3°,0.091

C[C@@H](O/N=C(/CC(=O)c1noc(C(F)(F)F)n1)[N+](=O)[O-])C(N)=O:

conformer,shape,relative energy (eV)
1,C1-C2-O3-N4 -159°; C2-O3-N4-C5 -160°; N4-C5-C6-C7 -124°; C5-C6-C7-O8 7°; C6-C7-C9-N10 4°; hydrogen bond N22-H···O19 2.19 Å,0.000
2,C1-C2-O3-N4 -85°; C2-O3-N4-C5 -177°; N4-C5-C6-C7 -124°; C5-C6-C7-O8 4°; C6-C7-C9-N10 1°,0.051
3,C1-C2-O3-N4 -78°; C2-O3-N4-C5 178°; N4-C5-C6-C7 97°; C5-C6-C7-O8 -26°; C6-C7-C9-N10 -3°,0.078
4,C1-C2-O3-N4 -158°; C2-O3-N4-C5 -162°; N4-C5-C6-C7 126°; C5-C6-C7-O8 126°; C6-C7-C9-N10 175°; hydrogen bond N22-H···O19 2.27 Å,0.078

C[C@@H](O/N=C(\CC(=O)c1noc(C(F)(F)F)n1)[N+](=O)[O-])C(N)=O:

conformer,shape,relative energy (eV)
1,C1-C2-O3-N4 -162°; C2-O3-N4-C5 -175°; N4-C5-C6-C7 84°; C5-C6-C7-O8 -24°; C6-C7-C9-N10 -4°; hydrogen bond N22-H···O8 2.13 Å,0.000
2,C1-C2-O3-N4 178°; C2-O3-N4-C5 -171°; N4-C5-C6-C7 39°; C5-C6-C7-O8 -135°; C6-C7-C9-N10 14°,0.013
3,C1-C2-O3-N4 -161°; C2-O3-N4-C5 -174°; N4-C5-C6-C7 86°; C5-C6-C7-O8 -26°; C6-C7-C9-N10 -177°; hydrogen bond N22-H···O8 2.12 Å,0.034
4,C1-C2-O3-N4 -164°; C2-O3-N4-C5 180°; N4-C5-C6-C7 -89°; C5-C6-C7-O8 6°; C6-C7-C9-N10 2°; hydrogen bond N22-H···N4 2.24 Å,0.122
5,C1-C2-O3-N4 -162°; C2-O3-N4-C5 -178°; N4-C5-C6-C7 110°; C5-C6-C7-O8 -9°; C6-C7-C9-N10 180°; hydrogen bond N22-H···N4 2.23 Å,0.152

C1CC[C@@H](C[C@]23CCCC[C@@H]2CCCN3)NCNC1:

conformer,shape,relative energy (eV)
1,C3-C4-C5-C6 -135°; C4-C5-C6-C7 -59°; C5 on C6 axial; N15 on C6 equatorial; C12 on C11 equatorial; C5 on C6 axial; C7 on C6 equatorial; C10 on C11 equatorial,0.000
2,C3-C4-C5-C6 61°; C4-C5-C6-C7 -75°; C5 on C6 axial; N15 on C6 equatorial; C12 on C11 equatorial; C5 on C6 axial; C7 on C6 equatorial; C10 on C11 equatorial,0.091
3,C3-C4-C5-C6 -136°; C4-C5-C6-C7 -57°,0.191
4,C3-C4-C5-C6 -170°; C4-C5-C6-C7 -94°,0.215
5,C3-C4-C5-C6 -60°; C4-C5-C6-C7 -46°,0.238

C1CC[C@@H](C[C@]23CCCC[C@H]2CCCN3)NCNC1:

conformer,shape,relative energy (eV)
1,C3-C4-C5-C6 -162°; C4-C5-C6-C7 -75°; C5 on C6 equatorial; N15 on C6 axial; C12 on C11 equatorial; C5 on C6 axial; C7 on C6 equatorial; C10 on C11 axial,0.000
2,C3-C4-C5-C6 -65°; C4-C5-C6-C7 84°; C5 on C6 equatorial; N15 on C6 axial; C12 on C11 equatorial; C5 on C6 axial; C7 on C6 equatorial; C10 on C11 axial,0.043
3,C3-C4-C5-C6 -147°; C4-C5-C6-C7 -60°; C5 on C6 equatorial; N15 on C6 axial; C12 on C11 equatorial; C5 on C6 axial; C7 on C6 equatorial; C10 on C11 axial,0.091
4,C3-C4-C5-C6 -138°; C4-C5-C6-C7 -60°; C5 on C6 equatorial; N15 on C6 axial; C12 on C11 equatorial; C5 on C6 axial; C7 on C6 equatorial; C10 on C11 axial,0.097
5,C3-C4-C5-C6 -63°; C4-C5-C6-C7 85°; C5 on C6 equatorial; N15 on C6 axial; C12 on C11 equatorial; C5 on C6 axial; C7 on C6 equatorial; C10 on C11 axial,0.157

CO/C(CCC#N)=N/CC(C)(C)C:

conformer,shape,relative energy (eV)
1,C1-O2-C3-C4 -177°; O2-C3-C4-C5 70°; C3-C4-C5-C6 65°; C3-N8-C9-C10 155°; N8-C9-C10-C11 -59°,0.000
2,C1-O2-C3-C4 -179°; O2-C3-C4-C5 40°; C3-C4-C5-C6 59°; C3-N8-C9-C10 117°; N8-C9-C10-C11 176°,0.028
3,C1-O2-C3-C4 -180°; O2-C3-C4-C5 -8°; C3-C4-C5-C6 -179°; C3-N8-C9-C10 176°; N8-C9-C10-C11 60°,0.029
4,C1-O2-C3-C4 178°; O2-C3-C4-C5 -91°; C3-C4-C5-C6 179°; C3-N8-C9-C10 120°; N8-C9-C10-C11 -62°,0.032
5,C1-O2-C3-C4 -178°; O2-C3-C4-C5 81°; C3-C4-C5-C6 179°; C3-N8-C9-C10 172°; N8-C9-C10-C11 -60°,0.033